**Bond strengths, computed (gas phase, 298.15 K, some bonds left out, ±2 kJ/mol)**

OCN1CCOC(F)C1:

bond	radicals formed	bond dissociation enthalpy (kJ/mol)
C-F	OCN1C[CH]OCC1 + [F] (fluorine atom)	492.1
O-H	[O]CN1CCOC(F)C1 + [H] (hydrogen atom)	439.4
C-H	OCN1CCO[C](F)C1 + [H] (hydrogen atom)	414.7
C-H	OCN1C[CH]OC(F)C1 + [H] (hydrogen atom)	414.1
C-H	OCN1[CH]COC(F)C1 + [H] (hydrogen atom)	395.5
C-H	O[CH]N1CCOC(F)C1 + [H] (hydrogen atom)	393.8
C-O	[OH] (hydroxyl radical) + [CH2]N1CCOC(F)C1	379.9
C-N	[CH2]O + FC1C[N]CCO1	344.8

OCCC(O)CC1CC1:

bond	radicals formed	bond dissociation enthalpy (kJ/mol)
C-H	OCCC(O)CC1[CH]C1 + [H] (hydrogen atom)	455.4
O-H	[O]C(CCO)CC1CC1 + [H] (hydrogen atom)	445.0
O-H	[O]CCC(O)CC1CC1 + [H] (hydrogen atom)	442.6
C-H	OCCC(O)C[C]1CC1 + [H] (hydrogen atom)	441.1
C-H	OC[CH]C(O)CC1CC1 + [H] (hydrogen atom)	420.3
C-C	[CH2]C(O)CCO + [CH]1CC1	416.9
C-O	OCC[CH]CC1CC1 + [OH] (hydroxyl radical)	407.7
C-H	OCCC(O)[CH]C1CC1 + [H] (hydrogen atom)	406.8
C-O	[OH] (hydroxyl radical) + [CH2]CC(O)CC1CC1	399.2
C-H	OCC[C](O)CC1CC1 + [H] (hydrogen atom)	390.3
C-H	O[CH]CC(O)CC1CC1 + [H] (hydrogen atom)	387.9
C-C	[CH2]O + [CH2]C(O)CC1CC1	371.7
C-C	[CH2]CO + O[CH]CC1CC1	368.1
C-C	O[CH]CCO + [CH2]C1CC1	346.1

C=CC1CC(OC)CO1:

bond	radicals formed	bond dissociation enthalpy (kJ/mol)
C-H	[CH]=CC1CC(OC)CO1 + [H] (hydrogen atom)	468.0
C-H	C=[C]C1CC(OC)CO1 + [H] (hydrogen atom)	458.0
C-H	C=CC1[CH]C(OC)CO1 + [H] (hydrogen atom)	417.9
C-C	[CH]=C (vinyl radical) + COC1C[CH]OC1	405.1
C-H	[CH2]OC1COC(C=C)C1 + [H] (hydrogen atom)	402.0
C-H	C=CC1C[C](OC)CO1 + [H] (hydrogen atom)	401.5
C-H	C=CC1CC(OC)[CH]O1 + [H] (hydrogen atom)	390.3
C-O	C=CC1C[CH]CO1 + C[O] (methoxy radical)	356.1
C-O	C=CC1CC([O])CO1 + [CH3] (methyl radical)	350.2
C-H	C=C[C]1CC(OC)CO1 + [H] (hydrogen atom)	329.9

C#CCC#CCN:

bond	radicals formed	bond dissociation enthalpy (kJ/mol)
C-H	[C]#CCC#CCN + [H] (hydrogen atom)	558.6
C-C	[C]#CCC#C + [CH2]N	489.7
C-C	[C]#C + [CH2]C#CCN	463.0
C-C	C#C[CH2] + [C]#CCN	460.3
N-H	C#CCC#CC[NH] + [H] (hydrogen atom)	423.7
C-H	C#CCC#C[CH]N + [H] (hydrogen atom)	342.9
C-H	C#C[CH]C#CCN + [H] (hydrogen atom)	335.9
C-N	C#CCC#C[CH2] + [NH2] (amino radical)	308.9

CC=CCN(C)C:

bond	radicals formed	bond dissociation enthalpy (kJ/mol)
C-H	CC=[C]CN(C)C + [H] (hydrogen atom)	458.2
C-H	C[C]=CCN(C)C + [H] (hydrogen atom)	453.3
C-C	[CH3] (methyl radical) + [CH]=CCN(C)C	425.9
C-C	[CH]=CC + [CH2]N(C)C	389.1
C-H	[CH2]N(C)CC=CC + [H] (hydrogen atom)	388.0
C-H	[CH2]C=CCN(C)C + [H] (hydrogen atom)	365.4
C-H	CC=C[CH]N(C)C + [H] (hydrogen atom)	335.4
C-N	CC=CC[N]C + [CH3] (methyl radical)	332.1
C-N	[CH2]C=CC + C[N]C	272.1

O=C(CCO)CC1CC1:

bond	radicals formed	bond dissociation enthalpy (kJ/mol)
C-H	O=C(CCO)CC1[CH]C1 + [H] (hydrogen atom)	457.3
O-H	[O]CCC(=O)CC1CC1 + [H] (hydrogen atom)	449.8
C-H	O=C(CCO)C[C]1CC1 + [H] (hydrogen atom)	446.2
C-O	[CH2]CC(=O)CC1CC1 + [OH] (hydroxyl radical)	402.7
C-H	O=C(C[CH]O)CC1CC1 + [H] (hydrogen atom)	395.4
C-H	O=C([CH]CO)CC1CC1 + [H] (hydrogen atom)	393.3
C-C	[CH2]C(=O)CCO + [CH]1CC1	386.8
C-H	O=C([CH]C1CC1)CCO + [H] (hydrogen atom)	366.1
C-C	O=[C]CC1CC1 + [CH2]CO	360.1
C-C	[CH2]C(=O)CC1CC1 + [CH2]O	348.9
C-C	O=[C]CCO + [CH2]C1CC1	342.2